## Calculated deprotonation enthalpies (isolated molecules, 298.15 K, ±0.5 kcal/mol)

### CC1CCN(CN)C(=O)C1

ion formed	atom	deprotonation enthalpy (kcal/mol)
CC1[CH-]C(=O)N(CN)CC1	C	371.3
CC1CCN(C[NH-])C(=O)C1	N	383.2

### CC1CCN(Cc2ccccc2)C(=O)C1

ion formed	atom	deprotonation enthalpy (kcal/mol)
CC1[CH-]C(=O)N(Cc2ccccc2)CC1	C	371.7

### CC1CCN(N(C)C)C(=O)C1

ion formed	atom	deprotonation enthalpy (kcal/mol)
CC1[CH-]C(=O)N(N(C)C)CC1	C	372.4

### CC1CCN(N)C(=O)C1

ion formed	atom	deprotonation enthalpy (kcal/mol)
CC1[CH-]C(=O)N(N)CC1	C	371.9
CC1CCN([NH-])C(=O)C1	N	377.1